Geometry and vibrations of N[C@H]1[C@H](/N=N/[C@H]2CCNS2)CCN[C@]2(O)[C@@H]1COC[C@@H]2C(F)(F)F, C13H22F3N5O2S (computed, gas phase, Å, at the energy minimum)

46
N[C@H]1[C@H](/N=N/[C@H]2CCNS2)CCN[C@]2(O)[C@@H]1COC[C@@H]2C(F)(F)F C13H22F3N5O2S
C 1.1216 0.2291 0.4154
H -0.9281 -0.4842 4.3394
C -1.8698 -0.4009 3.7984
C 1.2552 -0.4030 -2.1373
C 0.6496 1.1094 -4.2069
C -2.7858 0.7123 4.2915
H 0.8049 -2.3099 0.2494
H -1.6055 -2.0563 -1.5346
H -2.6257 0.8667 5.3592
H -1.0401 0.1023 0.1337
H -4.9589 0.8416 4.5632
C -0.2296 -0.4687 0.5951
H 0.8023 1.4644 -1.2754
N 1.2700 1.4493 1.2123
H 1.1683 1.2323 2.1950
H 3.0051 -1.2004 -1.9302
H -0.0921 -2.9219 -1.8073
C -0.1859 -1.8977 0.0615
F -0.3956 0.4253 -4.6904
H 3.4682 0.7498 -0.1583
C 2.9318 1.1323 -1.0225
F 1.2328 1.6936 -5.2701
H 0.5302 2.1026 0.9791
C 2.9702 1.0497 -3.3364
H 2.7464 2.1204 -3.2932
H 1.8831 -0.4708 0.7703
O 2.0998 -1.5365 -1.9415
S -2.8677 -1.9279 3.9787
H -0.9007 -2.5096 0.6135
H -0.3706 -1.0164 -3.1663
H -2.5604 1.6402 3.7661
C 1.4664 0.6364 -1.0185
N -0.4688 -0.5690 2.0426
N -4.2947 -1.1454 4.5428
H 1.8385 -0.6072 -4.1697
C -4.2178 0.2308 4.0504
F 0.1647 2.0946 -3.4463
H 2.9730 2.2224 -0.9928
O 3.6537 0.6714 -2.1641
H -4.4353 0.2217 2.9833
H 3.6387 0.8752 -4.1736
N -1.6159 -0.2257 2.3631
C 1.6664 0.2351 -3.4983
C -0.5230 -1.9962 -1.4182
H -4.2527 -1.1301 5.5563
N -0.1161 -0.8311 -2.2083

Harmonic vibrations (cm^-1): 14, 25, 41, 48, 71, 78, 81, 96, 124, 148, 170, 202, 212, 233, 243, 258, 283, 291, 308, 317, 335, 344, 362, 366, 393, 395, 433, 441, 458, 510, 515, 518, 536, 559, 575, 591, 600, 612, 628, 667, 681, 698, 707, 754, 762, 804, 851, 875, 894, 902, 912, 930, 934, 940, 956, 987, 999, 1005, 1019, 1030, 1049, 1059, 1076, 1081, 1088, 1110, 1113, 1122, 1135, 1154, 1158, 1168, 1175, 1189, 1199, 1213, 1215, 1222, 1249, 1258, 1276, 1282, 1298, 1312, 1323, 1325, 1326, 1329, 1338, 1345, 1358, 1371, 1381, 1392, 1397, 1401, 1409, 1412, 1420, 1427, 1443, 1477, 1494, 1499, 1501, 1515, 1519, 1558, 1597, 1658, 3020, 3025, 3033, 3045, 3048, 3053, 3055, 3066, 3067, 3072, 3079, 3086, 3106, 3109, 3127, 3130, 3138, 3483, 3483, 3576, 3576, 3735
Zero-point energy: 237.7 kcal/mol
Entropy at 298.15 K (vibrations below 60 cm^-1 counted as 60): 649.8 J/(mol K)
Rotational constants (GHz): 0.484, 0.095, 0.091